Acidities (computed, isolated molecules, 298.15 K, machine-learned potential, ±0.6 kcal/mol):

COC(=O)c1cccc(O)c1C1CC1:

ion formed: atom; deprotonation enthalpy (kcal/mol)
COC(=O)c1cccc([O-])c1C1CC1: O; 345.1

OCc1ncccc1F:

[O-]Cc1ncccc1F: O; 373.7

ON=C(CC1CCC1)OC(F)(F)F:

[O-]N=C(CC1CCC1)OC(F)(F)F: O; 352.3

CC(=O)c1cccc(C(=O)O)n1:

CC(=O)c1cccc(C(=O)[O-])n1: O; 337.5
[CH2-]C(=O)c1cccc(C(=O)O)n1: C; 350.0